Electron affinities of radicals, calculated (gas phase, 298.15 K, ±3 kJ/mol)

radical: anion, electron affinity (kJ/mol)
CC(C)(C)c1cccc(C(=O)NC[O])c1: CC(C)(C)c1cccc(C(=O)NC[O-])c1, 269
CC(C)(C)c1cccc(C(=O)[N]CO)c1: CC(C)(C)c1cccc(C(=O)[N-]CO)c1, 311